Bonds broken and formed (calculated, isolated molecules, 298.15 K, bond dissociation enthalpies in kcal/mol, ±0.5 kcal/mol)

C#CCC(CO)C(N)=O + ClCl → NC(=O)C(Cl)CO + C#CCCl
Broken: C-C in C#CCC(CO)C(N)=O 75.0, Cl-Cl in ClCl 57.8
Formed: C-Cl in NC(=O)C(Cl)CO 79.8, C-Cl in C#CCCl 69.6
ΔH = 132.8 - 149.4 = -16.6 kcal/mol

CN(C)COC(=O)CO + OO → CN(C)COC(=O)COO + O
Broken: O-H in CN(C)COC(=O)CO 109.6, O-O in OO 50.1
Formed: O-O in CN(C)COC(=O)COO 47.7, H-O in O 118.6
ΔH = 159.7 - 166.3 = -6.6 kcal/mol

CSCC(C)CC#N + BrBr → Br + CSC(Br)C(C)CC#N
Broken: H-C in CSCC(C)CC#N 92.9, Br-Br in BrBr 46.0
Formed: H-Br in Br 87.2, C-Br in CSC(Br)C(C)CC#N 63.5
ΔH = 138.9 - 150.7 = -11.8 kcal/mol